Effects of one substituent, calculated (gas phase, 298.15 K, ±0.02 eV)

Addition of methanol to the carbonyl group with CO:

substituent,molecule,product,reaction enthalpy (eV)
fluoro,O=C(CF)c1cccc(O)c1,COC(O)(CF)c1cccc(O)c1,-0.510
amino,NCC(=O)c1cccc(O)c1,COC(O)(CN)c1cccc(O)c1,-0.492
hydroxy,O=C(CO)c1cccc(O)c1,COC(O)(CO)c1cccc(O)c1,-0.397
aminomethyl,NCCC(=O)c1cccc(O)c1,COC(O)(CCN)c1cccc(O)c1,-0.356
hydroxymethyl,O=C(CCO)c1cccc(O)c1,COC(O)(CCO)c1cccc(O)c1,-0.339
ethyl,CCCC(=O)c1cccc(O)c1,CCCC(O)(OC)c1cccc(O)c1,-0.288
isopropyl,CC(C)CC(=O)c1cccc(O)c1,COC(O)(CC(C)C)c1cccc(O)c1,-0.243
tert-butyl,CC(C)(C)CC(=O)c1cccc(O)c1,COC(O)(CC(C)(C)C)c1cccc(O)c1,-0.206

Bond dissociation enthalpy:

substituent,molecule,product,bond dissociation enthalpy (eV)
vinyl,C=CCC(O)COO,[CH2]C=C + O[CH]COO,3.124
acetyl,CC(=O)CC(O)COO,[CH2]C(C)=O + O[CH]COO,3.583
cyclopropyl,OOCC(O)CC1CC1,O[CH]COO + [CH2]C1CC1,3.631
methoxycarbonyl,COC(=O)CC(O)COO,[CH2]C(=O)OC + O[CH]COO,3.645
H,CC(O)COO,[CH3] + O[CH]COO,3.785
benzyl,OOCC(O)CCc1ccccc1,O[CH]COO + [CH2]Cc1ccccc1,3.811
aminomethyl,NCCC(O)COO,[CH2]CN + O[CH]COO,3.846
methylsulfonyl,CS(=O)(=O)CC(O)COO,[CH2]S(C)(=O)=O + O[CH]COO,3.941

substituent,molecule,product,bond dissociation enthalpy (eV)
ethyl,CCCNCC(=O)O,CCC[N]CC(=O)O + [H],4.101
mercapto,O=C(O)CNCS,O=C(O)C[N]CS + [H],4.201
carboxy,O=C(O)CNCC(=O)O,O=C(O)C[N]CC(=O)O + [H],4.219
trifluoromethyl,O=C(O)CNCC(F)(F)F,O=C(O)C[N]CC(F)(F)F + [H],4.274
methoxy,COCNCC(=O)O,COC[N]CC(=O)O + [H],4.302
acetamido,CC(=O)NCNCC(=O)O,CC(=O)NC[N]CC(=O)O + [H],4.302
fluoro,O=C(O)CNCF,O=C(O)C[N]CF + [H],4.384
chloro,O=C(O)CNCCl,O=C(O)C[N]CCl + [H],4.393